Electron affinities of radicals, computed (gas phase, 298.15 K, ±0.5 kcal/mol)

radical                   anion                      electron affinity (kcal/mol)
CC(C)(C)c1cccc([S])n1     CC(C)(C)c1cccc([S-])n1     60.4
CC(C)c1cccc(C([NH])=O)n1  CC(C)c1cccc(C([NH-])=O)n1  67.8